# Enthalpies of isomers (computed, isolated molecules, 298.15 K, from a machine-learned potential, ±0.2 kcal/mol)

## C11H10F3NO

{"isomer": "COc1ccc(/C=C/C=N/C(F)(F)F)cc1", "enthalpy_above_the_lowest_of_these_kcal_per_mol": 0.0}
{"isomer": "COc1ccc(/C=C/C=N\\C(F)(F)F)cc1", "enthalpy_above_the_lowest_of_these_kcal_per_mol": 3.0}
{"isomer": "COc1ccc(/C=C\\C=N\\C(F)(F)F)cc1", "enthalpy_above_the_lowest_of_these_kcal_per_mol": 3.4}
{"isomer": "COc1ccc(/C=C\\C=N/C(F)(F)F)cc1", "enthalpy_above_the_lowest_of_these_kcal_per_mol": 6.8}

## C5H7ClO3

{"isomer": "O=C(O)C/C=C(\\O)CCl", "enthalpy_above_the_lowest_of_these_kcal_per_mol": 0.0}
{"isomer": "O=C(O)C/C=C(/O)CCl", "enthalpy_above_the_lowest_of_these_kcal_per_mol": 3.6}